**Computed effects of one substituent (isolated molecules, 298.15 K, from a machine-learned potential, ±1.8 kJ/mol)**

**Bond dissociation enthalpy**

substituent	molecule	product	bond dissociation enthalpy (kJ/mol)
aminomethyl	CC(CBr)CCN	C[CH]CBr + [CH2]CN	358.6
amino	CC(CN)CBr	C[CH]CBr + [CH2]N	328.7
ethyl	CCCC(C)CBr	[CH2]CC + C[CH]CBr	354.4
chloro	CC(CCl)CBr	C[CH]CBr + [CH2]Cl	353.8
tert-butyl	CC(CBr)CC(C)(C)C	C[CH]CBr + [CH2]C(C)(C)C	347.1
hydroxymethyl	CC(CBr)CCO	C[CH]CBr + [CH2]CO	356.8
methylsulfonyl	CC(CBr)CS(C)(=O)=O	C[CH]CBr + [CH2]S(C)(=O)=O	369.2
isopropyl	CC(C)CC(C)CBr	[CH2]C(C)C + C[CH]CBr	354.8
cyano	CC(CBr)CC#N	C[CH]CBr + [CH2]C#N	331.7
bromo	CC(CBr)CBr	C[CH]CBr + [CH2]Br	358.8
methoxycarbonyl	COC(=O)CC(C)CBr	[CH2]C(=O)OC + C[CH]CBr	344.7
acetoxy	CC(=O)OCC(C)CBr	[CH2]OC(C)=O + C[CH]CBr	357.3

substituent	molecule	product	bond dissociation enthalpy (kJ/mol)
bromo	SCBr	[S]CBr + [H]	365.5
2-hydroxyethyl	OCCCS	OCCC[S] + [H]	361.5
4-pyridyl	SCc1ccncc1	[S]Cc1ccncc1 + [H]	366.6
4-aminophenyl	Nc1ccc(CS)cc1	Nc1ccc(C[S])cc1 + [H]	363.8
cyano	N#CCS	N#CC[S] + [H]	368.3
2-furyl	SCc1ccco1	[S]Cc1ccco1 + [H]	367.0
acetyl	CC(=O)CS	CC(=O)C[S] + [H]	366.9
acetamido	CC(=O)NCS	CC(=O)NC[S] + [H]	370.2
silyl	[SiH3]CS	[SiH3]C[S] + [H]	354.1
nitro	O=[N+]([O-])CS	O=[N+]([O-])C[S] + [H]	368.6
4-nitrophenyl	O=[N+]([O-])c1ccc(CS)cc1	O=[N+]([O-])c1ccc(C[S])cc1 + [H]	366.9
formyl	O=CCS	O=CC[S] + [H]	366.4

**Proton affinity**

substituent	molecule	product	proton affinity (kJ/mol)
cyanomethyl	N#CCC(C=O)CC1CC1	N#CCC(C=[OH+])CC1CC1	784.1
2-hydroxyethyl	O=CC(CCO)CC1CC1	OCCC(C=[OH+])CC1CC1	883.9
nitro	O=CC(CC1CC1)[N+](=O)[O-]	O=[N+]([O-])C(C=[OH+])CC1CC1	789.3
H	O=CCCC1CC1	[OH+]=CCCC1CC1	797.3
4-methoxyphenyl	COc1ccc(C(C=O)CC2CC2)cc1	COc1ccc(C(C=[OH+])CC2CC2)cc1	844.0
trifluoromethoxy	O=CC(CC1CC1)OC(F)(F)F	[OH+]=CC(CC1CC1)OC(F)(F)F	784.4